Bond dissociation enthalpy by substituent, calculated (gas phase, 298.15 K, machine-learned potential, ±0.6 kcal/mol):

| substituent | molecule | product | bond dissociation enthalpy (kcal/mol) |
| --- | --- | --- | --- |
| trimethylsilyl | C[Si](C)(C)CNC(=O)C(N)C(F)(F)F | C[Si](C)(C)C[N]C(=O)C(N)C(F)(F)F + [H] | 101.3 |
| dimethylphosphino | CP(C)CNC(=O)C(N)C(F)(F)F | CP(C)C[N]C(=O)C(N)C(F)(F)F + [H] | 103.6 |
| isopropyl | CC(C)CNC(=O)C(N)C(F)(F)F | CC(C)C[N]C(=O)C(N)C(F)(F)F + [H] | 108.4 |
| methylthio | CSCNC(=O)C(N)C(F)(F)F | CSC[N]C(=O)C(N)C(F)(F)F + [H] | 108.4 |
| H | CNC(=O)C(N)C(F)(F)F | C[N]C(=O)C(N)C(F)(F)F + [H] | 108.5 |
| tert-butyl | CC(C)(C)CNC(=O)C(N)C(F)(F)F | CC(C)(C)C[N]C(=O)C(N)C(F)(F)F + [H] | 109.2 |
| methyl | CCNC(=O)C(N)C(F)(F)F | CC[N]C(=O)C(N)C(F)(F)F + [H] | 109.7 |
| dimethylamino | CN(C)CNC(=O)C(N)C(F)(F)F | CN(C)C[N]C(=O)C(N)C(F)(F)F + [H] | 109.7 |
| ethynyl | C#CCNC(=O)C(N)C(F)(F)F | C#CC[N]C(=O)C(N)C(F)(F)F + [H] | 109.9 |
| 2-thienyl | NC(C(=O)NCc1cccs1)C(F)(F)F | NC(C(=O)[N]Cc1cccs1)C(F)(F)F + [H] | 109.9 |
| benzyl | NC(C(=O)NCCc1ccccc1)C(F)(F)F | NC(C(=O)[N]CCc1ccccc1)C(F)(F)F + [H] | 110.1 |
| methoxycarbonyl | COC(=O)CNC(=O)C(N)C(F)(F)F | COC(=O)C[N]C(=O)C(N)C(F)(F)F + [H] | 110.5 |
| hydroxymethyl | NC(C(=O)NCCO)C(F)(F)F | NC(C(=O)[N]CCO)C(F)(F)F + [H] | 110.6 |
| cyano | N#CCNC(=O)C(N)C(F)(F)F | N#CC[N]C(=O)C(N)C(F)(F)F + [H] | 110.6 |
| trifluoromethyl | NC(C(=O)NCC(F)(F)F)C(F)(F)F | NC(C(=O)[N]CC(F)(F)F)C(F)(F)F + [H] | 110.8 |
| carbamoyl | NC(=O)CNC(=O)C(N)C(F)(F)F | NC(=O)C[N]C(=O)C(N)C(F)(F)F + [H] | 111.0 |
| fluoro | NC(C(=O)NCF)C(F)(F)F | NC(C(=O)[N]CF)C(F)(F)F + [H] | 111.1 |
| chloro | NC(C(=O)NCCl)C(F)(F)F | NC(C(=O)[N]CCl)C(F)(F)F + [H] | 111.9 |
| carboxy | NC(C(=O)NCC(=O)O)C(F)(F)F | NC(C(=O)[N]CC(=O)O)C(F)(F)F + [H] | 112.2 |
| acetoxy | CC(=O)OCNC(=O)C(N)C(F)(F)F | CC(=O)OC[N]C(=O)C(N)C(F)(F)F + [H] | 113.5 |

| substituent | molecule | product | bond dissociation enthalpy (kcal/mol) |
| --- | --- | --- | --- |
| methyl | CCC(=O)Nc1cccc(CN)c1 | CCC([NH])=O + NCc1c[c]ccc1 | 109.9 |
| ethyl | CCCC(=O)Nc1cccc(CN)c1 | CCCC([NH])=O + NCc1c[c]ccc1 | 110.4 |
| cyclopropyl | NCc1cccc(NC(=O)CC2CC2)c1 | NCc1c[c]ccc1 + [NH]C(=O)CC1CC1 | 111.0 |
| hydroxy | NCc1cccc(NC(=O)CO)c1 | NCc1c[c]ccc1 + [NH]C(=O)CO | 111.4 |
| phenyl | NCc1cccc(NC(=O)Cc2ccccc2)c1 | NCc1c[c]ccc1 + [NH]C(=O)Cc1ccccc1 | 111.8 |
| trifluoromethyl | NCc1cccc(NC(=O)CC(F)(F)F)c1 | NCc1c[c]ccc1 + [NH]C(=O)CC(F)(F)F | 111.9 |
| aminomethyl | NCCC(=O)Nc1cccc(CN)c1 | [NH]C(=O)CCN + NCc1c[c]ccc1 | 112.2 |
| mercapto | NCc1cccc(NC(=O)CS)c1 | NCc1c[c]ccc1 + [NH]C(=O)CS | 112.3 |
| amino | NCC(=O)Nc1cccc(CN)c1 | [NH]C(=O)CN + NCc1c[c]ccc1 | 112.5 |
| formyl | NCc1cccc(NC(=O)CC=O)c1 | NCc1c[c]ccc1 + [NH]C(=O)CC=O | 112.7 |
| bromo | NCc1cccc(NC(=O)CBr)c1 | NCc1c[c]ccc1 + [NH]C(=O)CBr | 112.8 |
| carboxy | NCc1cccc(NC(=O)CC(=O)O)c1 | NCc1c[c]ccc1 + [NH]C(=O)CC(=O)O | 113.0 |
| acetamido | CC(=O)NCC(=O)Nc1cccc(CN)c1 | CC(=O)NCC([NH])=O + NCc1c[c]ccc1 | 113.0 |
| methoxycarbonyl | COC(=O)CC(=O)Nc1cccc(CN)c1 | COC(=O)CC([NH])=O + NCc1c[c]ccc1 | 113.3 |
| ethynyl | C#CCC(=O)Nc1cccc(CN)c1 | C#CCC([NH])=O + NCc1c[c]ccc1 | 113.4 |
| methylsulfonyl | CS(=O)(=O)CC(=O)Nc1cccc(CN)c1 | CS(=O)(=O)CC([NH])=O + NCc1c[c]ccc1 | 113.5 |
| chloro | NCc1cccc(NC(=O)CCl)c1 | NCc1c[c]ccc1 + [NH]C(=O)CCl | 113.6 |
| cyano | N#CCC(=O)Nc1cccc(CN)c1 | N#CCC([NH])=O + NCc1c[c]ccc1 | 113.6 |
| fluoro | NCc1cccc(NC(=O)CF)c1 | NCc1c[c]ccc1 + [NH]C(=O)CF | 114.8 |
| dimethylamino | CN(C)CC(=O)Nc1cccc(CN)c1 | CN(C)CC([NH])=O + NCc1c[c]ccc1 | 114.9 |

| substituent | molecule | product | bond dissociation enthalpy (kcal/mol) |
| --- | --- | --- | --- |
| hydroxymethyl | NC(=O)CCCCO | NC(=O)[CH]CCCO + [H] | 93.0 |
| carboxymethyl | NC(=O)CCCCC(=O)O | NC(=O)[CH]CCCC(=O)O + [H] | 93.7 |
| formyl | NC(=O)CCCC=O | NC(=O)[CH]CCC=O + [H] | 94.0 |
| cyclopropyl | NC(=O)CCCC1CC1 | NC(=O)[CH]CCC1CC1 + [H] | 94.2 |
| methyl | CCCCC(N)=O | CCC[CH]C(N)=O + [H] | 94.2 |
| allyl | C=CCCCCC(N)=O | C=CCCC[CH]C(N)=O + [H] | 94.3 |
| ethyl | CCCCCC(N)=O | CCCC[CH]C(N)=O + [H] | 94.3 |
| methylthio | CSCCCC(N)=O | CSCC[CH]C(N)=O + [H] | 94.4 |
| mercapto | NC(=O)CCCS | NC(=O)[CH]CCS + [H] | 94.5 |
| acetyl | CC(=O)CCCC(N)=O | CC(=O)CC[CH]C(N)=O + [H] | 94.7 |
| chloromethyl | NC(=O)CCCCCl | NC(=O)[CH]CCCCl + [H] | 94.7 |
| phenyl | NC(=O)CCCc1ccccc1 | NC(=O)[CH]CCc1ccccc1 + [H] | 94.8 |
| methoxy | COCCCC(N)=O | COCC[CH]C(N)=O + [H] | 95.0 |
| 4-aminophenyl | NC(=O)CCCc1ccc(N)cc1 | NC(=O)[CH]CCc1ccc(N)cc1 + [H] | 95.0 |
| ethynyl | C#CCCCC(N)=O | C#CCC[CH]C(N)=O + [H] | 95.1 |
| fluoro | NC(=O)CCCF | NC(=O)[CH]CCF + [H] | 95.2 |
| methoxycarbonyl | COC(=O)CCCC(N)=O | COC(=O)CC[CH]C(N)=O + [H] | 95.4 |
| amino | NCCCC(N)=O | NCC[CH]C(N)=O + [H] | 95.6 |
| cyano | N#CCCCC(N)=O | N#CCC[CH]C(N)=O + [H] | 95.6 |
| nitro | NC(=O)CCC[N+](=O)[O-] | NC(=O)[CH]CC[N+](=O)[O-] + [H] | 95.6 |